## Calculated conformers of c1ccc(Oc2ccnnc2)nc1 (isolated molecules, atoms numbered as in the SMILES, hydrogens last, ±0.1 kcal/mol)

conformer: shape, ΔE (kcal/mol)
1: C3-C4-O5-C6 -162°; C4-O5-C6-C7 36°, 0.00
2: C3-C4-O5-C6 -164°; C4-O5-C6-C7 -137°, 0.07